## Bond dissociation enthalpy by substituent (computed, isolated molecules, 298.15 K, ±2 kJ/mol)

substituent,molecule,product,bond dissociation enthalpy (kJ/mol)
methyl,Cc1ccc2cccc(Br)c2c1,Cc1ccc2c[c]cc(Br)c2c1 + [H],472.9
dimethylamino,CN(C)c1ccc2cccc(Br)c2c1,CN(C)c1ccc2c[c]cc(Br)c2c1 + [H],473.4
aminomethyl,NCc1ccc2cccc(Br)c2c1,NCc1ccc2c[c]cc(Br)c2c1 + [H],472.6
trifluoromethyl,FC(F)(F)c1ccc2cccc(Br)c2c1,FC(F)(F)c1ccc2c[c]cc(Br)c2c1 + [H],473.3
H,1-bromonaphthalene (Brc1cccc2ccccc12),Brc1c[c]cc2ccccc12 + [H],472.8
amino,Nc1ccc2cccc(Br)c2c1,Nc1ccc2c[c]cc(Br)c2c1 + [H],473.6
isopropyl,CC(C)c1ccc2cccc(Br)c2c1,CC(C)c1ccc2c[c]cc(Br)c2c1 + [H],472.7
fluoro,Fc1ccc2cccc(Br)c2c1,Fc1ccc2c[c]cc(Br)c2c1 + [H],473.8
ethynyl,C#Cc1ccc2cccc(Br)c2c1,C#Cc1ccc2c[c]cc(Br)c2c1 + [H],473.0
acetyl,CC(=O)c1ccc2cccc(Br)c2c1,CC(=O)c1ccc2c[c]cc(Br)c2c1 + [H],473.0
acetamido,CC(=O)Nc1ccc2cccc(Br)c2c1,CC(=O)Nc1ccc2c[c]cc(Br)c2c1 + [H],473.5
methylthio,CSc1ccc2cccc(Br)c2c1,CSc1ccc2c[c]cc(Br)c2c1 + [H],473.4
tert-butyl,CC(C)(C)c1ccc2cccc(Br)c2c1,CC(C)(C)c1ccc2c[c]cc(Br)c2c1 + [H],472.7
carboxy,O=C(O)c1ccc2cccc(Br)c2c1,O=C(O)c1ccc2c[c]cc(Br)c2c1 + [H],472.9
phenyl,Brc1cccc2ccc(-c3ccccc3)cc12,Brc1c[c]cc2ccc(-c3ccccc3)cc12 + [H],472.8
hydroxymethyl,OCc1ccc2cccc(Br)c2c1,OCc1ccc2c[c]cc(Br)c2c1 + [H],472.9
chloro,Clc1ccc2cccc(Br)c2c1,Clc1ccc2c[c]cc(Br)c2c1 + [H],473.6
mercapto,Sc1ccc2cccc(Br)c2c1,Sc1ccc2c[c]cc(Br)c2c1 + [H],473.6
vinyl,C=Cc1ccc2cccc(Br)c2c1,C=Cc1ccc2c[c]cc(Br)c2c1 + [H],472.9
carbamoyl,NC(=O)c1ccc2cccc(Br)c2c1,NC(=O)c1ccc2c[c]cc(Br)c2c1 + [H],473.1
methoxycarbonyl,COC(=O)c1ccc2cccc(Br)c2c1,COC(=O)c1ccc2c[c]cc(Br)c2c1 + [H],472.8
ethyl,CCc1ccc2cccc(Br)c2c1,CCc1ccc2c[c]cc(Br)c2c1 + [H],472.8
acetoxy,CC(=O)Oc1ccc2cccc(Br)c2c1,CC(=O)Oc1ccc2c[c]cc(Br)c2c1 + [H],473.4
hydroxy,Oc1ccc2cccc(Br)c2c1,Oc1ccc2c[c]cc(Br)c2c1 + [H],473.9
formyl,O=Cc1ccc2cccc(Br)c2c1,O=Cc1ccc2c[c]cc(Br)c2c1 + [H],473.1
cyclopropyl,Brc1cccc2ccc(C3CC3)cc12,Brc1c[c]cc2ccc(C3CC3)cc12 + [H],472.9
bromo,Brc1ccc2cccc(Br)c2c1,Brc1ccc2c[c]cc(Br)c2c1 + [H],473.6
benzyl,Brc1cccc2ccc(Cc3ccccc3)cc12,Brc1c[c]cc2ccc(Cc3ccccc3)cc12 + [H],472.8
methylsulfonyl,CS(=O)(=O)c1ccc2cccc(Br)c2c1,CS(=O)(=O)c1ccc2c[c]cc(Br)c2c1 + [H],473.3
cyano,N#Cc1ccc2cccc(Br)c2c1,N#Cc1ccc2c[c]cc(Br)c2c1 + [H],473.6
methoxy,COc1ccc2cccc(Br)c2c1,COc1ccc2c[c]cc(Br)c2c1 + [H],473.6
nitro,O=[N+]([O-])c1ccc2cccc(Br)c2c1,O=[N+]([O-])c1ccc2c[c]cc(Br)c2c1 + [H],473.7